Effects of one substituent (computed, gas phase, 298.15 K, ±2 kJ/mol)

Bond dissociation enthalpy

substituent,molecule,product,bond dissociation enthalpy (kJ/mol)
cyclopropyl,O=C(NCC1CC1)c1ccccc1,O=C([N]CC1CC1)c1ccccc1 + [H],443.0
methyl,CCNC(=O)c1ccccc1,CC[N]C(=O)c1ccccc1 + [H],444.0
bromo,O=C(NCBr)c1ccccc1,O=C([N]CBr)c1ccccc1 + [H],447.3
ethynyl,C#CCNC(=O)c1ccccc1,C#CC[N]C(=O)c1ccccc1 + [H],447.8
trifluoromethyl,O=C(NCC(F)(F)F)c1ccccc1,O=C([N]CC(F)(F)F)c1ccccc1 + [H],448.6
methoxy,COCNC(=O)c1ccccc1,COC[N]C(=O)c1ccccc1 + [H],448.8
chloro,O=C(NCCl)c1ccccc1,O=C([N]CCl)c1ccccc1 + [H],452.6
acetyl,CC(=O)CNC(=O)c1ccccc1,CC(=O)C[N]C(=O)c1ccccc1 + [H],453.0
methoxycarbonyl,COC(=O)CNC(=O)c1ccccc1,COC(=O)C[N]C(=O)c1ccccc1 + [H],455.2
methylsulfonyl,CS(=O)(=O)CNC(=O)c1ccccc1,CS(=O)(=O)C[N]C(=O)c1ccccc1 + [H],455.4
acetoxy,CC(=O)OCNC(=O)c1ccccc1,CC(=O)OC[N]C(=O)c1ccccc1 + [H],456.0
nitro,O=C(NC[N+](=O)[O-])c1ccccc1,O=C([N]C[N+](=O)[O-])c1ccccc1 + [H],458.9

substituent,molecule,product,bond dissociation enthalpy (kJ/mol)
vinyl,C=CC(C)CCC#N,C=C[CH]CCC#N + [CH3],319.2
formyl,CC(C=O)CCC#N,[CH3] + N#CCC[CH]C=O,340.2
dimethylamino,CC(CCC#N)N(C)C,[CH3] + CN(C)[CH]CCC#N,341.2
methylthio,CSC(C)CCC#N,CS[CH]CCC#N + [CH3],345.8
carboxy,CC(CCC#N)C(=O)O,[CH3] + N#CCC[CH]C(=O)O,353.1
hydroxy,CC(O)CCC#N,[CH3] + N#CCC[CH]O,366.8
isopropyl,CC(C)C(C)CCC#N,CC(C)[CH]CCC#N + [CH3],367.4
benzyl,CC(CCC#N)Cc1ccccc1,[CH3] + N#CCC[CH]Cc1ccccc1,372.8
chloro,CC(Cl)CCC#N,[CH3] + N#CCC[CH]Cl,375.2
bromo,CC(Br)CCC#N,[CH3] + N#CCC[CH]Br,378.6
phosphonooxy,CC(CCC#N)OP(=O)(O)O,[CH3] + N#CCC[CH]OP(=O)(O)O,381.6
trifluoromethyl,CC(CCC#N)C(F)(F)F,[CH3] + N#CCC[CH]C(F)(F)F,384.0

Proton affinity

substituent,molecule,product,proton affinity (kJ/mol)
nitro,N#CCC(=O)c1cccc([N+](=O)[O-])c1,N#CCC(=[OH+])c1cccc([N+](=O)[O-])c1,787.7
formyl,N#CCC(=O)c1cccc(C=O)c1,N#CCC(=[OH+])c1cccc(C=O)c1,808.8
acetyl,CC(=O)c1cccc(C(=O)CC#N)c1,CC(=O)c1cccc(C(=[OH+])CC#N)c1,814.1
carbamoyl,N#CCC(=O)c1cccc(C(N)=O)c1,N#CCC(=[OH+])c1cccc(C(N)=O)c1,818.3
ethynyl,C#Cc1cccc(C(=O)CC#N)c1,C#Cc1cccc(C(=[OH+])CC#N)c1,819.3
methoxycarbonyl,COC(=O)c1cccc(C(=O)CC#N)c1,COC(=O)c1cccc(C(=[OH+])CC#N)c1,823.3
methylthio,CSc1cccc(C(=O)CC#N)c1,CSc1cccc(C(=[OH+])CC#N)c1,829.4
methoxy,COc1cccc(C(=O)CC#N)c1,COc1cccc(C(=[OH+])CC#N)c1,833.1
cyclopropyl,N#CCC(=O)c1cccc(C2CC2)c1,N#CCC(=[OH+])c1cccc(C2CC2)c1,836.3
isopropyl,CC(C)c1cccc(C(=O)CC#N)c1,CC(C)c1cccc(C(=[OH+])CC#N)c1,836.7
dimethylamino,CN(C)c1cccc(C(=O)CC#N)c1,CN(C)c1cccc(C(=[OH+])CC#N)c1,840.1
benzyl,N#CCC(=O)c1cccc(Cc2ccccc2)c1,N#CCC(=[OH+])c1cccc(Cc2ccccc2)c1,842.7